Isomers, calculated (isolated molecules, 298.15 K, ±1.1 kJ/mol)

C5H10O2:

isomer             ΔH relative to the lowest isomer listed (kJ/mol)
CC(C)(O)CC=O       0.0
CC[C@@H](O)CC=O    14.4
O=CCCCCO           38.7
C/C(O)=C/CCO       40.4
C1CCOCOC1          63.2
COC[C@@H](C)C=O    73.9
COCC/C=C\O         98.5
OCCC[C@@H]1CO1     123.5
C=C(C)[C@@H](C)OO  292.8
C=C(C)CCOO         303.8
C[C@@H](OO)C1CC1   327.9
C/C=C/COOC         340.5

C8H14O4S:

isomer                          ΔH relative to the lowest isomer listed (kJ/mol)
C=C[C@@H](O/C=C\CCO)S(C)(=O)=O  0.0
C=C[C@@H](O/C=C/CCO)S(C)(=O)=O  2.2

C6H7N3O4S:

isomer                        ΔH relative to the lowest isomer listed (kJ/mol)
O=[N+]([O-])/C=C/OCCc1snnc1O  0.0
O=[N+]([O-])/C=C\OCCc1snnc1O  15.6

C10H16N4O3S:

isomer                                                   ΔH relative to the lowest isomer listed (kJ/mol)
CS[C@@H]1CCC[C@@H]([N+](=O)[O-])[C@@H]1[C@H](O)n1cncn1   0.0
CS[C@@H]1CCC[C@@H]([N+](=O)[O-])[C@@H]1[C@@H](O)n1cncn1  0.4
CS[C@@H]1CCC[C@H]([N+](=O)[O-])[C@H]1[C@@H](O)n1cncn1    7.0
CS[C@@H]1CCC[C@@H]([N+](=O)[O-])[C@H]1[C@H](O)n1cncn1    9.6